## Reaction enthalpies from bond strengths, computed (isolated molecules, 298.15 K, bond dissociation enthalpies in kcal/mol, ±0.4 kcal/mol)

CCCC=CBr + C -> CCCC + C=CBr
Broken: C-C in CCCC=CBr 100.5, C-H in C 104.7
Formed: C-C in CCCC 89.4, C-H in C=CBr 110.1
ΔH = 205.2 - 199.5 = 5.7 kcal/mol